## Bond dissociation enthalpies, computed (gas phase, 298.15 K, from a machine-learned potential, ±0.017 eV)

### bromoacetylene (C#CBr)

bond,radicals formed,bond dissociation enthalpy (eV)
C-H,[C]#CBr + hydrogen atom ([H]),5.729
C-Br,[C]#C + bromine atom ([Br]),4.131

### propyne (C#CC)

bond,radicals formed,bond dissociation enthalpy (eV)
C-H,[C]#CC + hydrogen atom ([H]),5.784
C-C,[C]#C + methyl radical ([CH3]),5.473
C-H,C#C[CH2] + hydrogen atom ([H]),3.969

### ethynylacetylene (C#CC#C)

bond,radicals formed,bond dissociation enthalpy (eV)
C-C,[C]#C + [C]#C,7.006
C-H,[C]#CC#C + hydrogen atom ([H]),5.731

### propynylacetylene (C#CC#CC)

bond,radicals formed,bond dissociation enthalpy (eV)
C-C,[C]#C + [C]#CC,7.051
C-H,[C]#CC#CC + hydrogen atom ([H]),5.674
C-C,[C]#CC#C + methyl radical ([CH3]),5.464
C-H,C#CC#C[CH2] + hydrogen atom ([H]),3.849

### carboxyacetylene (C#CC(=O)O)

bond,radicals formed,bond dissociation enthalpy (eV)
C-H,[C]#CC(=O)O + hydrogen atom ([H]),5.807
C-C,[C]#C + O=[C]O,5.223
O-H,C#CC([O])=O + hydrogen atom ([H]),4.755
C-O,C#C[C]=O + hydroxyl radical ([OH]),4.589

### tert-butylacetylene (C#CC(C)(C)C)

bond,radicals formed,bond dissociation enthalpy (eV)
C-H,[C]#CC(C)(C)C + hydrogen atom ([H]),5.768
C-C,[C]#C + tert-butyl radical (C[C](C)C),5.297
C-H,C#CC([CH2])(C)C + hydrogen atom ([H]),4.475
C-C,C#C[C](C)C + methyl radical ([CH3]),3.332